Bonds broken and formed (computed, gas phase, 298.15 K, bond dissociation enthalpies in kcal/mol, from a machine-learned potential, ±0.5 kcal/mol)

C#CC1CCCCC1C#C + C (methane) -> C#CC1CCCCC1C + C#C (acetylene); broken C-C in C#CC1CCCCC1C#C 124.7, C-H in C (methane) 104.7; formed C-C in C#CC1CCCCC1C 90.3, C-H in C#C (acetylene) 133.2; ΔH 229.4 - 223.5 = 5.9 kcal/mol